Reaction thermochemistry (calculated, gas phase, 298.15 K, machine-learned potential, ±1 kcal/mol)

| reaction | type | reaction enthalpy (kcal/mol) |
| --- | --- | --- |
| COP(=O)(OC)Oc1ccc(S(C)(=O)=O)cc1 + ClCl -> COP(=O)(OC)Oc1ccc(S(C)(=O)=O)c(Cl)c1 + Cl | chlorination of the aromatic ring | -25.2 |
| COP(=O)(OC)Oc1ccc(S(C)(=O)=O)cc1 + ClCl -> COP(=O)(OCCl)Oc1ccc(S(C)(=O)=O)cc1 + Cl | chlorination of a saturated carbon | -28.5 |
| COP(=O)(OC)Oc1ccc(S(C)(=O)=O)cc1 + O[N+](=O)[O-] -> COP(=O)(OC)Oc1ccc(S(C)(=O)=O)c([N+](=O)[O-])c1 + O | nitration of the aromatic ring with nitric acid | -22.2 |
| COP(=O)(OC)Oc1ccc(S(C)(=O)=O)cc1 + O -> COP(=O)(O)OC + CS(=O)(=O)c1ccc(O)cc1 | hydrolysis of the phosphate | -2.0 |